## Effects of one substituent (computed, isolated molecules, 298.15 K, ±0.5 kcal/mol)

### Bond dissociation enthalpy

substituent: molecule | product | bond dissociation enthalpy (kcal/mol)
- amino: Nc1ccncc1N | Nc1c[c]ncc1N + [H] | 107.8
- benzyl: Nc1cnccc1Cc1ccccc1 | Nc1cn[c]cc1Cc1ccccc1 + [H] | 108.2
- hydroxymethyl: Nc1cnccc1CO | Nc1cn[c]cc1CO + [H] | 108.3
- H: Nc1cccnc1 | Nc1cc[c]nc1 + [H] | 108.4
- vinyl: C=Cc1ccncc1N | C=Cc1c[c]ncc1N + [H] | 108.4
- methylsulfonyl: CS(=O)(=O)c1ccncc1N | CS(=O)(=O)c1c[c]ncc1N + [H] | 109.3
- acetyl: CC(=O)c1ccncc1N | CC(=O)c1c[c]ncc1N + [H] | 109.5
- carboxy: Nc1cnccc1C(=O)O | Nc1cn[c]cc1C(=O)O + [H] | 109.6

### Deprotonation enthalpy

substituent: molecule | product | deprotonation enthalpy (kcal/mol)
- nitro: O=C(NC(Br)[N+](=O)[O-])c1ccccc1 | O=C([N-]C(Br)[N+](=O)[O-])c1ccccc1 | 325.4
- cyano: N#CC(Br)NC(=O)c1ccccc1 | N#CC(Br)[N-]C(=O)c1ccccc1 | 325.8
- trifluoromethyl: O=C(NC(Br)C(F)(F)F)c1ccccc1 | O=C([N-]C(Br)C(F)(F)F)c1ccccc1 | 330.1
- chloro: O=C(NC(Cl)Br)c1ccccc1 | O=C([N-]C(Cl)Br)c1ccccc1 | 331.2
- carbamoyl: NC(=O)C(Br)NC(=O)c1ccccc1 | NC(=O)C(Br)[N-]C(=O)c1ccccc1 | 333.1
- hydroxymethyl: O=C(NC(Br)CO)c1ccccc1 | O=C([N-]C(Br)CO)c1ccccc1 | 336.8
- acetyl: CC(=O)C(Br)NC(=O)c1ccccc1 | CC(=O)C(Br)[N-]C(=O)c1ccccc1 | 338.2
- methoxycarbonyl: COC(=O)C(Br)NC(=O)c1ccccc1 | COC(=O)C(Br)[N-]C(=O)c1ccccc1 | 340.9

substituent: molecule | product | deprotonation enthalpy (kcal/mol)
- cyano: N#CC(F)CC(=O)O | N#CC(F)[CH-]C(=O)O | 342.5
- difluoromethyl: O=C(O)CC(F)C(F)F | O=C(O)[CH-]C(F)C(F)F | 349.7
- mercapto: O=C(O)CC(F)S | O=C(O)[CH-]C(F)S | 350.7
- fluoro: O=C(O)CC(F)F | O=C(O)[CH-]C(F)F | 350.7
- 4-aminophenyl: Nc1ccc(C(F)CC(=O)O)cc1 | Nc1ccc(C(F)[CH-]C(=O)O)cc1 | 356.2
- H: O=C(O)CCF | O=C(O)[CH-]CF | 357.4
- methyl: CC(F)CC(=O)O | CC(F)[CH-]C(=O)O | 358.8
- dimethylamino: CN(C)C(F)CC(=O)O | CN(C)C(F)[CH-]C(=O)O | 359.3